**Bond dissociation enthalpies (calculated, isolated molecules, 298.15 K, ±0.4 kcal/mol)**

SCSCBr

bond: radicals formed, bond dissociation enthalpy (kcal/mol)
C-S: [SH] + [CH2]SCBr, 68.8
C-S: [CH2]S + [S]CBr, 69.7
C-S: [S]CS + [CH2]Br, 73.9
C-Br: [CH2]SCS + [Br], 63.8
S-H: [S]CSCBr + [H], 87.6
C-H: S[CH]SCBr + [H], 92.0
C-H: SCS[CH]Br + [H], 93.9

BrCSSCBr

C-Br: [Br] + [CH2]SSCBr, 63.4
C-S: [CH2]Br + [S]SCBr, 58.4
S-S: [S]CBr + [S]CBr, 66.6
C-H: Br[CH]SSCBr + [H], 94.2

C#CCSSC

C-C: [C]#C + [CH2]SSC, 117.8
C-S: C#C[CH2] + CS[S], 46.3
S-S: C#CC[S] + C[S], 65.8
C-S: C#CCS[S] + [CH3], 59.4
C-H: [C]#CCSSC + [H], 133.1
C-H: C#C[CH]SSC + [H], 85.0
C-H: C#CCSS[CH2] + [H], 96.0

C#CCSSCCC

C-C: [C]#C + [CH2]SSCCC, 117.9
C-S: C#C[CH2] + CCCS[S], 46.3
S-S: C#CC[S] + CCC[S], 67.0
C-S: C#CCS[S] + [CH2]CC, 60.2
C-C: C#CCSS[CH2] + [CH2]C, 84.5
C-C: C#CCSSC[CH2] + [CH3], 88.8
C-H: [C]#CCSSCCC + [H], 133.1
C-H: C#C[CH]SSCCC + [H], 84.8
C-H: C#CCSS[CH]CC + [H], 95.1
C-H: C#CCSSC[CH]C + [H], 97.4
C-H: C#CCSSCC[CH2] + [H], 101.6

C#CCSSCOC

C-C: [C]#C + [CH2]SSCOC, 118.6
C-S: C#C[CH2] + COCS[S], 48.7
S-S: C#CC[S] + COC[S], 67.2
C-S: C#CCS[S] + [CH2]OC, 57.7
C-O: C#CCSS[CH2] + C[O], 81.8
C-O: C#CCSSC[O] + [CH3], 82.3
C-H: [C]#CCSSCOC + [H], 133.2
C-H: C#C[CH]SSCOC + [H], 85.8
C-H: C#CCSS[CH]OC + [H], 92.4
C-H: C#CCSSCO[CH2] + [H], 97.7

C=C(C)CSSC

C-C: C=[C]CSSC + [CH3], 100.4
C-C: C=[C]C + [CH2]SSC, 94.3
C-S: [CH2]C(=C)C + CS[S], 47.2
S-S: C=C(C)C[S] + C[S], 65.9
C-S: C=C(C)CS[S] + [CH3], 59.5
C-H: [CH]=C(C)CSSC + [H], 112.6
C-H: [CH2]C(=C)CSSC + [H], 89.5
C-H: C=C(C)[CH]SSC + [H], 84.8
C-H: [CH2]SSCC(=C)C + [H], 95.8

C=CCCSSC

C-C: [CH]=C + [CH2]CSSC, 99.3
C-C: [CH2]C=C + [CH2]SSC, 69.5
C-S: [CH2]CC=C + CS[S], 59.4
S-S: C=CCC[S] + C[S], 65.0
C-S: C=CCCS[S] + [CH3], 58.5
C-H: [CH]=CCCSSC + [H], 110.9
C-H: C=[C]CCSSC + [H], 107.7
C-H: C=C[CH]CSSC + [H], 85.3
C-H: C=CC[CH]SSC + [H], 94.6
C-H: [CH2]SSCCC=C + [H], 95.2

C=CCSSCC=O

C-C: [CH]=C + [CH2]SSCC=O, 96.5
C-S: [CH2]C=C + O=CCS[S], 47.2
S-S: C=CC[S] + O=CC[S], 67.3
C-S: C=CCS[S] + [CH2]C=O, 52.2
C-C: [CH2]SSCC=C + [CH]=O, 77.6
C-H: [CH]=CCSSCC=O + [H], 111.9
C-H: C=[C]CSSCC=O + [H], 109.7
C-H: C=C[CH]SSCC=O + [H], 84.3
C-H: C=CCSS[CH]C=O + [H], 87.7
C-H: C=CCSSC[C]=O + [H], 89.3